# Enthalpies of isomers (computed, gas phase, 298.15 K)

## C5H9NO4S (±0.009 eV)

isomer                            ΔH relative to the lowest isomer listed (eV)
CS(=O)(=O)[C@@H]1C(=O)OC[C@H]1N   0.000
CS(=O)(=O)[C@@H]1C(=O)OC[C@@H]1N  0.030

## C5H10B2O4 (±0.02 eV)

isomer                   ΔH relative to the lowest isomer listed (eV)
OB(O)C1=CCC[C@@H]1B(O)O  0.000
OB(O)/C=C(\B(O)O)C1CC1   1.047

## C10H20O (±0.009 eV)

isomer                           ΔH relative to the lowest isomer listed (eV)
CC(C)(C)[C@@H]1O[C@H]1C(C)(C)C   0.000
CC(C)(C)[C@@H]1O[C@@H]1C(C)(C)C  0.484

## C9H10O3 (±0.01 eV)

isomer                           ΔH relative to the lowest isomer listed (eV)
C#CC[C@@H]1CC[C@@H](C(=O)O)C1=O  0.000
C#CC[C@@H]1CC[C@H](C(=O)O)C1=O   0.032

## C12H9ClN8O2 (±0.014 eV)

isomer                                      ΔH relative to the lowest isomer listed (eV)
NC/C(=N/c1ncncn1)c1c(/C=N/O)cnc2oc(Cl)nc12  0.000
NC/C(=N\c1ncncn1)c1c(/C=N/O)cnc2oc(Cl)nc12  0.038
NC/C(=N/c1ncncn1)c1c(/C=N\O)cnc2oc(Cl)nc12  0.107
NC/C(=N\c1ncncn1)c1c(/C=N\O)cnc2oc(Cl)nc12  0.159

## C5H8F4O3 (±0.02 eV)

isomer                ΔH relative to the lowest isomer listed (eV)
COC(CF)(OC)OC(F)(F)F  0.000
FCCOCOCOC(F)(F)F      0.021

## C10H19BrO2S (±0.01 eV)

isomer                           ΔH relative to the lowest isomer listed (eV)
CCO[C@@]1(Br)CC[C@@](OCC)(SC)C1  0.000
CCO[C@@]1(Br)CC[C@](OCC)(SC)C1   0.016

## C7H7F2N3O2 (±0.01 eV)

isomer                 ΔH relative to the lowest isomer listed (eV)
COc1cnncc1/C=N/OC(F)F  0.000
COc1cnncc1/C=N\OC(F)F  0.092